# Tautomeric equilibria, computed (isolated molecules, 298.15 K, ±1.5 kJ/mol)

| tautomer A | tautomer B | ΔH (A to B) (kJ/mol) | ΔG (A to B) (kJ/mol) |
| --- | --- | --- | --- |
| CC(CC=O)C(N)=O | CC(C=CO)C(=N)O | 84.2 | 86.3 |
| CC(CC=O)C(N)=O | CC(CC=O)=C(N)O | 93.1 | 92.7 |
| CC(CC=O)C(N)=O | CC(CC=O)C(=N)O | 54.2 | 56.1 |
| CC(CC=O)C(N)=O | CC(C=CO)=C(N)O | 114.6 | 113.1 |
| CC(CC=O)C1CCC1 | CC(C=CO)C1CCC1 | 36.7 | 36.3 |
| CC(CC=O)C1CO1 | CC(C=CO)C1CO1 | 26.1 | 29.7 |
| CC(CC=O)CC(=O)O | CC(C=CO)CC(=O)O | 37.0 | 36.2 |
| CC(CC=O)CC(=O)O | CC(C=CO)C=C(O)O | 144.2 | 143.5 |
| CC(CC=O)CC(=O)O | CC(C=C(O)O)CC=O | 86.6 | 90.5 |
| CC(CC=O)CC1CC1 | CC(C=CO)CC1CC1 | 35.7 | 34.8 |
| CC(CC=O)CC=O | CC(C=CO)C=CO | 70.0 | 71.1 |
| CC(CC=O)CC=O | CC(C=CO)CC=O | 21.4 | 25.5 |